## Calculated conformers (gas phase, atoms numbered as in the SMILES, hydrogens last, from a machine-learned potential, ±0.4 kJ/mol)

### COC(=O)CC#CCN(C)C

conformer: shape | ΔE (kJ/mol)
- 1: C1-O2-C3-O4 0°; O2-C3-C5-C6 -179°; C7-C8-N9-C10 62° | 0.0
- 2: C1-O2-C3-O4 -2°; O2-C3-C5-C6 -67°; C7-C8-N9-C10 -62° | 0.1
- 3: C1-O2-C3-O4 2°; O2-C3-C5-C6 61°; C7-C8-N9-C10 62° | 0.3
- 4: C1-O2-C3-O4 0°; O2-C3-C5-C6 180°; C7-C8-N9-C10 62° | 0.3
- 5: C1-O2-C3-O4 -2°; O2-C3-C5-C6 -75°; C7-C8-N9-C10 -62° | 0.5

### COC(=O)CC#CCNC(C)=O

- 1: C1-O2-C3-O4 0°; O2-C3-C5-C6 -179°; C7-C8-N9-C10 -178°; C8-N9-C10-C11 180° | 0.0
- 2: C1-O2-C3-O4 0°; O2-C3-C5-C6 -179°; C7-C8-N9-C10 180°; C8-N9-C10-C11 -179° | 0.0
- 3: C1-O2-C3-O4 -1°; O2-C3-C5-C6 -49°; C7-C8-N9-C10 -173°; C8-N9-C10-C11 -180° | 4.8

### COC(=O)CC#CCOC(C)=O

- 1: C1-O2-C3-O4 0°; O2-C3-C5-C6 178°; C7-C8-O9-C10 -179°; C8-O9-C10-C11 180° | 0.0
- 2: C1-O2-C3-O4 0°; O2-C3-C5-C6 178°; C7-C8-O9-C10 -81°; C8-O9-C10-C11 177° | 0.0
- 3: C1-O2-C3-O4 0°; O2-C3-C5-C6 -180°; C7-C8-O9-C10 -180°; C8-O9-C10-C11 180° | 0.4
- 4: C1-O2-C3-O4 -1°; O2-C3-C5-C6 -56°; C7-C8-O9-C10 -179°; C8-O9-C10-C11 -180° | 1.1
- 5: C1-O2-C3-O4 -1°; O2-C3-C5-C6 -57°; C7-C8-O9-C10 -180°; C8-O9-C10-C11 180° | 1.2

### COC(=O)CC#CCS

- 1: C1-O2-C3-O4 0°; O2-C3-C5-C6 -179°; C7-C8-S9-H17 -58° | 0.0
- 2: C1-O2-C3-O4 0°; O2-C3-C5-C6 -179°; C7-C8-S9-H17 -58° | 0.1
- 3: C1-O2-C3-O4 0°; O2-C3-C5-C6 -178°; C7-C8-S9-H17 -59° | 0.6
- 4: C1-O2-C3-O4 1°; O2-C3-C5-C6 59°; C7-C8-S9-H17 58° | 1.8
- 5: C1-O2-C3-O4 -1°; O2-C3-C5-C6 -60°; C7-C8-S9-H17 59° | 2.0